Distorted molecules: calculated positions (Å) and forces (eV/Å, ±0.009); atoms in the order of the SMILES, hydrogens last

S=C(C[C@H]1CO1)OCCCl:

Energy above the relaxed shape: 0.160 eV

atom x y z Fx Fy Fz
S1 -2.361 0.832 1.294 -0.015 -0.006 -0.021
C2 -1.203 -0.115 0.650 0.099 -0.093 0.039
C3 -1.448 -1.233 -0.322 1.484 -1.768 0.448
C4 -1.192 -0.743 -1.728 0.088 -0.101 0.031
C5 0.149 -0.783 -2.300 -0.018 0.004 -0.006
O6 -0.849 -1.742 -2.681 -0.002 0.015 -0.017
O7 0.108 0.016 0.860 -0.013 0.016 -0.007
C8 0.558 1.107 1.662 -0.001 -0.016 0.021
C9 2.060 1.095 1.624 -0.007 0.024 0.022
Cl10 2.669 1.462 -0.009 0.005 -0.007 -0.005
H11 -0.694 -2.137 -0.092 -1.660 1.991 -0.518
H12 -2.473 -1.579 -0.224 0.042 -0.065 0.022
H13 -1.890 0.003 -2.093 -0.010 -0.003 0.022
H14 0.421 -0.078 -3.073 0.002 -0.002 -0.009
H15 0.959 -1.178 -1.702 0.004 0.002 0.006
H16 0.201 0.972 2.685 0.005 0.006 -0.005
H17 0.149 2.037 1.273 -0.005 0.021 -0.008
H18 2.450 1.857 2.293 0.002 -0.012 -0.011
H19 2.455 0.124 1.906 -0.002 -0.004 -0.006

NC(=O)CC(=O)/N=C/OC(F)(F)F:

Energy above the relaxed shape: 9.862 eV

atom x y z Fx Fy Fz
N1 -1.706 0.673 -2.777 -11.928 -5.478 -7.003
C2 -0.883 1.450 -2.461 8.545 11.552 7.891
O3 -0.774 2.657 -2.752 -0.152 -1.241 -1.115
C4 -0.027 1.097 -1.062 -7.119 -15.963 -20.769
C5 -0.588 -0.288 -0.460 4.462 4.772 -2.585
O6 -1.189 -1.193 -0.831 -5.655 -3.705 -3.387
N7 0.357 -0.511 0.397 1.970 -2.553 11.661
C8 -0.213 -0.965 1.579 1.255 1.090 -0.756
O9 0.278 -1.119 2.890 5.132 0.060 -4.159
C10 1.821 -1.128 2.792 -5.984 9.586 12.452
F11 2.155 -1.492 4.031 -0.366 -1.124 0.607
F12 2.381 -1.770 2.044 4.630 -5.767 -8.998
F13 2.258 0.268 2.926 -1.152 -2.440 -2.142
H14 -1.795 -0.255 -2.472 -0.048 -1.140 0.665
H15 -2.605 1.100 -3.421 3.645 -1.683 2.093
H16 0.276 1.588 -0.480 6.729 13.654 14.426
H17 1.053 0.842 -1.840 -2.722 -0.069 2.873
H18 -1.209 -1.230 1.886 -1.239 0.447 -1.754

O=C(O)C/C=C/C=C/C=C/c1ccco1:

Energy above the relaxed shape: 0.330 eV

atom x y z Fx Fy Fz
O1 -3.039 -3.833 -2.996 -0.017 0.006 0.016
C2 -1.987 -3.954 -3.563 -0.007 -0.016 -0.015
O3 -1.884 -4.474 -4.805 0.041 0.011 0.009
C4 -0.633 -3.595 -3.009 0.029 0.017 0.007
C5 -0.716 -2.797 -1.750 0.003 -0.017 -0.010
C6 -0.060 -1.644 -1.561 0.013 0.004 -0.030
C7 -0.125 -0.874 -0.339 -0.003 0.000 0.013
C8 0.523 0.295 -0.158 -0.010 -0.001 0.000
C9 0.455 1.066 1.057 -0.003 0.008 0.014
C10 1.089 2.245 1.217 0.047 0.058 -0.019
C11 1.044 3.049 2.409 0.101 0.340 0.188
C12 1.604 4.256 2.713 -0.012 0.864 1.174
C13 1.223 4.635 4.095 -2.108 -6.575 -3.806
C14 0.432 3.526 4.455 0.976 1.774 0.073
O15 0.323 2.593 3.473 0.134 0.486 0.334
H16 -2.781 -4.701 -5.076 -0.033 -0.007 -0.011
H17 -0.117 -4.545 -2.838 0.000 0.006 -0.003
H18 -0.066 -3.073 -3.779 -0.007 -0.005 0.005
H19 -1.348 -3.190 -0.964 -0.008 -0.001 0.008
H20 0.560 -1.246 -2.360 -0.009 -0.004 0.007
H21 -0.737 -1.271 0.465 0.001 0.003 0.003
H22 1.130 0.691 -0.966 0.008 0.002 -0.004
H23 -0.141 0.671 1.870 -0.005 -0.002 0.009
H24 1.684 2.652 0.408 -0.011 -0.014 0.018
H25 2.223 4.844 2.060 0.025 -0.047 -0.118
H26 1.451 5.437 4.626 0.918 3.219 2.136
H27 -0.089 3.307 5.368 -0.060 -0.107 0.003

C=NOC(=O)CCC(=O)O:

Energy above the relaxed shape: 0.466 eV

atom x y z Fx Fy Fz
C1 0.269 0.850 -3.604 3.050 1.726 -7.662
N2 -0.096 0.568 -2.529 -3.148 -2.372 9.235
O3 0.801 -0.349 -1.856 0.209 0.217 -0.809
C4 0.501 -0.695 -0.564 -0.304 0.305 -0.202
O5 1.222 -1.487 -0.032 0.017 0.014 -0.066
C6 -0.708 -0.066 0.076 0.026 -0.010 -0.034
C7 -0.803 -0.483 1.529 -0.042 0.008 0.014
C8 0.294 0.133 2.354 -0.011 0.000 -0.006
O9 0.999 1.042 2.006 0.005 0.016 -0.003
O10 0.378 -0.434 3.571 0.022 0.004 0.023
H11 -0.366 1.527 -4.154 0.051 0.051 -0.180
H12 1.187 0.462 -4.028 0.108 0.042 -0.247
H13 -1.594 -0.368 -0.480 0.000 -0.017 -0.023
H14 -0.637 1.015 -0.018 0.017 0.022 -0.022
H15 -1.752 -0.155 1.958 0.017 -0.006 -0.005
H16 -0.754 -1.564 1.643 -0.002 0.015 0.001
H17 1.088 0.028 4.036 -0.017 -0.017 -0.015

CC(=O)CC(=O)/N=C\C(N)=O:

Energy above the relaxed shape: 3.016 eV

atom x y z Fx Fy Fz
C1 -0.102 1.631 -2.556 2.551 -4.532 -2.496
C2 -0.239 0.722 -1.406 -0.485 -2.704 0.995
O3 0.137 -0.460 -1.353 0.294 1.585 -0.953
C4 -1.034 1.202 -0.245 0.856 0.445 0.830
C5 -0.594 0.460 1.056 -12.454 -2.300 0.345
O6 -1.656 -0.087 1.750 4.880 2.298 -2.947
N7 0.549 0.496 1.557 2.618 3.733 0.111
C8 1.217 -0.434 1.981 3.061 -1.712 0.500
C9 0.803 -1.859 1.841 4.495 1.467 9.368
N10 0.451 -2.359 0.792 -3.034 -3.131 -7.632
O11 1.076 -2.444 2.921 -0.852 0.183 -1.037
H12 -1.032 2.008 -2.837 -1.289 0.908 -0.579
H13 0.658 2.319 -2.380 0.867 1.669 0.459
H14 0.401 0.902 -3.396 -1.579 1.931 1.577
H15 -0.569 2.194 -0.050 -1.382 0.197 -0.235
H16 -2.164 1.126 -0.576 2.246 0.441 1.418
H17 2.197 -0.154 2.445 -1.046 -0.989 -0.045
H18 0.271 -1.757 -0.001 -0.063 0.000 -0.216
H19 0.144 -3.325 0.686 0.314 0.512 0.535

CC[C@H](Br)C(=O)O:

Energy above the relaxed shape: 2.457 eV

atom x y z Fx Fy Fz
C1 -0.329 0.514 -1.750 -0.887 -4.854 4.887
C2 0.827 0.450 -0.686 -3.716 9.319 0.096
C3 0.307 0.546 0.745 2.997 -5.451 -0.159
Br4 1.616 0.741 2.218 0.358 0.431 -0.497
C5 -0.224 -0.848 1.152 -0.775 0.380 -0.671
O6 0.012 -1.874 0.626 2.038 -2.289 -2.358
O7 -1.142 -0.874 2.070 -3.612 -1.711 2.859
H8 -0.948 -0.513 -1.505 1.180 2.340 -0.979
H9 0.045 0.423 -2.705 0.423 0.586 -2.053
H10 -0.936 1.273 -1.364 -1.092 1.510 -0.828
H11 1.435 -0.243 -0.890 4.605 -5.557 -0.824
H12 1.379 1.488 -0.915 -0.682 -2.138 0.753
H13 -0.416 1.149 1.032 -3.102 3.529 0.448
H14 -1.583 -1.881 2.160 2.267 3.903 -0.673